# Computed heats of reaction (gas phase, 298.15 K, ±0.02 to 0.05 eV)

reaction: type | reaction enthalpy (eV) | Gibbs energy of reaction (eV) | log10 K
CSc1cc2cccc(OC(C)=O)c2[nH]1 + methane (C) ⇌ ethane (CC) + CSc1cc2cccc(OC=O)c2[nH]1: exchange of groups with methane | 0.448 | 0.438 | -7.4
CSc1cc2cccc(OC(C)=O)c2[nH]1 + chlorine (ClCl) ⇌ CSc1cc2ccc(Cl)c(OC(C)=O)c2[nH]1 + hydrogen chloride (Cl): chlorination of the aromatic ring | -1.195 | -1.173 | 19.8
CSc1cc2cccc(OC(C)=O)c2[nH]1 + nitric acid (O[N+](=O)[O-]) ⇌ CSc1cc2c([N+](=O)[O-])ccc(OC(C)=O)c2[nH]1 + water (O): nitration of the aromatic ring with nitric acid | -1.320 | -1.252 | 21.2
CSc1cc2cccc(OC(C)=O)c2[nH]1 + water (O) ⇌ acetic acid (CC(=O)O) + CSc1cc2cccc(O)c2[nH]1: hydrolysis of the C(=O)-O bond | -0.068 | -0.138 | 2.3
CC(C)CC(=O)F + chlorine (ClCl) ⇌ CC(CCl)CC(=O)F + hydrogen chloride (Cl): chlorination of a saturated carbon | -1.247 | -1.217 | 20.6
CC(C)CC(=O)F + methane (C) ⇌ ethane (CC) + CCCC(=O)F: exchange of groups with methane | 0.190 | 0.145 | -2.5
CC(C)CC(=O)F + chlorine (ClCl) ⇌ CC(C)C(Cl)C(=O)F + hydrogen chloride (Cl): chlorination of a saturated carbon | -1.067 | -1.041 | 17.6
CSc1c(C#N)ccc2c1CN2 + hydrogen peroxide (OO) ⇌ CS(=O)c1c(C#N)ccc2c1CN2 + water (O): oxidation of the sulfur atom with hydrogen peroxide | -2.200 | -2.124 | 35.9
CSc1c(C#N)ccc2c1CN2 + nitric acid (O[N+](=O)[O-]) ⇌ CSc1c(C#N)cc([N+](=O)[O-])c2c1CN2 + water (O): nitration of the aromatic ring with nitric acid | -1.345 | -1.270 | 21.5
CSc1c(C#N)ccc2c1CN2 + nitric acid (O[N+](=O)[O-]) ⇌ CSc1c(C#N)c([N+](=O)[O-])cc2c1CN2 + water (O): nitration of the aromatic ring with nitric acid | -1.006 | -0.943 | 15.9
CSc1c(C#N)ccc2c1CN2 + methane (C) ⇌ hydrogen cyanide (C#N) + CSc1c(C)ccc2c1CN2: exchange of groups with methane | 0.472 | 0.437 | -7.4
CCc1ccc(-c2ccccc2)s1 + chlorine (ClCl) ⇌ CCc1cc(Cl)c(-c2ccccc2)s1 + hydrogen chloride (Cl): chlorination of the aromatic ring | -1.193 | -1.166 | 19.7
CCc1ccc(-c2ccccc2)s1 + chlorine (ClCl) ⇌ CC(Cl)c1ccc(-c2ccccc2)s1 + hydrogen chloride (Cl): chlorination of a saturated carbon | -1.292 | -1.250 | 21.1
CCc1ccc(-c2ccccc2)s1 + chlorine (ClCl) ⇌ ClCCc1ccc(-c2ccccc2)s1 + hydrogen chloride (Cl): chlorination of a saturated carbon | -1.238 | -1.212 | 20.5
CCc1ccc(-c2ccccc2)s1 + methane (C) ⇌ ethane (CC) + Cc1ccc(-c2ccccc2)s1: exchange of groups with methane | 0.117 | 0.071 | -1.2
NCC(=O)c1cccc(CO)c1 + chlorine (ClCl) ⇌ NCC(=O)c1cc(CO)ccc1Cl + hydrogen chloride (Cl): chlorination of the aromatic ring | -1.082 | -1.046 | 17.7
NCC(=O)c1cccc(CO)c1 + hydrogen ([H][H]) ⇌ NCC(O)c1cccc(CO)c1: hydrogenation of the C=O bond | -0.635 | -0.228 | 3.9
NCC(=O)c1cccc(CO)c1 + hydroxylamine (NO) ⇌ NCC(=NO)c1cccc(CO)c1 + water (O): oxime formation | -0.374 | -0.282 | 4.8
NCC(=O)c1cccc(CO)c1 + methane (C) ⇌ Cc1cccc(CO)c1 + NCC=O: exchange of groups with methane | 0.444 | 0.315 | -5.3
CS(=O)(=O)C1CCCC(NS(=O)(=O)C2CCCN2)CS1 + chlorine (ClCl) ⇌ CS(=O)(=O)C1CC(Cl)CC(NS(=O)(=O)C2CCCN2)CS1 + hydrogen chloride (Cl): chlorination of a saturated carbon | -1.184 | -1.145 | 19.3
CS(=O)(=O)C1CCCC(NS(=O)(=O)C2CCCN2)CS1 + hydrogen peroxide (OO) ⇌ CS(=O)(=O)C1CCCC(NS(=O)(=O)C2CCCN2)CS1=O + water (O): oxidation of the sulfur atom with hydrogen peroxide | -1.922 | -1.850 | 31.3
CS(=O)(=O)C1CCCC(NS(=O)(=O)C2CCCN2)CS1 + chlorine (ClCl) ⇌ CS(=O)(=O)C1(Cl)CCCC(NS(=O)(=O)C2CCCN2)CS1 + hydrogen chloride (Cl): chlorination of a saturated carbon | -1.167 | -1.116 | 18.9
O=C(O)COC(=O)C=Cc1ccc(F)cc1 + methane (C) ⇌ acetic acid (CC(=O)O) + COC(=O)C=Cc1ccc(F)cc1: exchange of groups with methane | 0.050 | -0.100 | 1.7
O=C(O)COC(=O)C=Cc1ccc(F)cc1 + methylamine (CN) ⇌ CNC(=O)COC(=O)C=Cc1ccc(F)cc1 + water (O): condensation of the acid with methylamine | -0.323 | -0.285 | 4.8
O=C(O)COC(=O)C=Cc1ccc(F)cc1 + hydrogen ([H][H]) ⇌ O=C(O)COC(=O)CCc1ccc(F)cc1: hydrogenation of the C=C bond | -1.093 | -0.726 | 12.3
O=C(O)COC(=O)C=Cc1ccc(F)cc1 + chlorine (ClCl) ⇌ O=C(O)COC(=O)C=Cc1ccc(F)c(Cl)c1 + hydrogen chloride (Cl): chlorination of the aromatic ring | -1.142 | -1.113 | 18.8
CN(C)C1CCC(=O)C(C(N)=O)C1 + water (O) ⇌ CN(C)C1CCC(O)(O)C(C(N)=O)C1: hydration of the carbonyl group | -0.355 | 0.150 | -2.5
CN(C)C1CCC(=O)C(C(N)=O)C1 + hydrogen ([H][H]) ⇌ CN(C)C1CCC(O)C(C(N)=O)C1: hydrogenation of the C=O bond | -0.667 | -0.289 | 4.9
CN(C)C1CCC(=O)C(C(N)=O)C1 + methane (C) ⇌ CC1CC(N(C)C)CCC1=O + formamide (NC=O): exchange of groups with methane | 0.416 | 0.293 | -4.9
CN(C)C1CCC(=O)C(C(N)=O)C1 + hydroxylamine (NO) ⇌ CN(C)C1CCC(=NO)C(C(N)=O)C1 + water (O): oxime formation | -0.401 | -0.356 | 6.0
CC(=O)COC(=O)CC=O + methylamine (CN) ⇌ CN=C(C)COC(=O)CC=O + water (O): imine formation with methylamine | -0.041 | 0.005 | -0.1
CC(=O)COC(=O)CC=O + hydroxylamine (NO) ⇌ CC(=O)COC(=O)CC=NO + water (O): oxime formation | -0.626 | -0.541 | 9.1
CC(=O)COC(=O)CC=O + methane (C) ⇌ acetone (CC(C)=O) + COC(=O)CC=O: exchange of groups with methane | 0.130 | 0.011 | -0.2
CC(=O)COC(=O)CC=O + methanol (CO) ⇌ COC(C)(O)COC(=O)CC=O: addition of methanol to the carbonyl group | -0.398 | 0.187 | -3.2
C=C(C)CC(=O)C(=O)CC(F)(F)F + hydrogen ([H][H]) ⇌ C=C(C)CC(=O)C(O)CC(F)(F)F: hydrogenation of the C=O bond | -0.866 | -0.472 | 8.0
C=C(C)CC(=O)C(=O)CC(F)(F)F + hydrogen chloride (Cl) ⇌ CC(CCl)CC(=O)C(=O)CC(F)(F)F: addition of hydrogen chloride to the C=C bond | -0.586 | -0.104 | 1.8
C=C(C)CC(=O)C(=O)CC(F)(F)F + 1,3-butadiene (C=CC=C) ⇌ CC1(CC(=O)C(=O)CC(F)(F)F)CC=CCC1: Diels-Alder reaction with 1,3-butadiene | -1.648 | -0.954 | 16.1
C=C(C)CC(=O)C(=O)CC(F)(F)F + hydroxylamine (NO) ⇌ C=C(C)CC(=O)C(CC(F)(F)F)=NO + water (O): oxime formation | -0.685 | -0.600 | 10.1
NCCC=Cc1cccc(CN)c1 + methane (C) ⇌ C=Cc1cccc(CN)c1 + CCCN: exchange of groups with methane | 0.259 | 0.151 | -2.5
NCCC=Cc1cccc(CN)c1 + chlorine (ClCl) ⇌ NCCC=Cc1ccc(Cl)c(CN)c1 + hydrogen chloride (Cl): chlorination of the aromatic ring | -1.307 | -1.270 | 21.5
NCCC=Cc1cccc(CN)c1 + hydrogen chloride (Cl) ⇌ NCCCC(Cl)c1cccc(CN)c1: addition of hydrogen chloride to the C=C bond | -0.496 | -0.029 | 0.5
NCCC=Cc1cccc(CN)c1 + water (O) ⇌ NCCCC(O)c1cccc(CN)c1: addition of water to the C=C bond | -0.411 | 0.150 | -2.5
CS(=O)(=O)C1NC1COC1CCSCC1 + chlorine (ClCl) ⇌ CS(=O)(=O)C1NC1COC1CCSC(Cl)C1 + hydrogen chloride (Cl): chlorination of a saturated carbon | -1.246 | -1.198 | 20.3
CS(=O)(=O)C1NC1COC1CCSCC1 + methane (C) ⇌ CC1NC1S(C)(=O)=O + COC1CCSCC1: exchange of groups with methane | 0.207 | 0.063 | -1.1
CS(=O)(=O)C1NC1COC1CCSCC1 + hydrogen peroxide (OO) ⇌ CS(=O)(=O)C1NC1COC1CCS(=O)CC1 + water (O): oxidation of the sulfur atom with hydrogen peroxide | -2.243 | -2.178 | 36.8
CS(=O)(=O)C1NC1COC1CCSCC1 + chlorine (ClCl) ⇌ O=S(=O)(CCl)C1NC1COC1CCSCC1 + hydrogen chloride (Cl): chlorination of a saturated carbon | -1.010 | -0.962 | 16.3